Calculated bonds broken and formed (isolated molecules, 298.15 K, bond dissociation enthalpies in kJ/mol, ±2 kJ/mol)

C#CC(C)CCSC + hydrogen ([H][H]) -> isopropylacetylene (C#CC(C)C) + dimethyl sulfide (CSC): ΔH -36.6 kJ/mol
  broken: C-C in C#CC(C)CCSC 349.0, H-H in hydrogen ([H][H]) 435.4
  formed: C-H in isopropylacetylene (C#CC(C)C) 429.9, C-H in dimethyl sulfide (CSC) 391.1

C#CC(C)CC[N+](=O)[O-] + hydrogen bromide (Br) -> C#CC(C)Br + CC[N+](=O)[O-]: ΔH 28.1 kJ/mol
  broken: C-C in C#CC(C)CC[N+](=O)[O-] 332.6, Br-H in hydrogen bromide (Br) 364.7
  formed: C-Br in C#CC(C)Br 238.5, C-H in CC[N+](=O)[O-] 430.7

C#CCCC(C)C=O + methane (C) -> CC(C)C=O + ethylacetylene (C#CCC): ΔH 13.4 kJ/mol
  broken: C-C in C#CCCC(C)C=O 334.7, C-H in methane (C) 438.0
  formed: C-C in CC(C)C=O 331.1, C-H in ethylacetylene (C#CCC) 428.2

C#CCCC(C)CC + hydrogen bromide (Br) -> bromomethane (CBr) + C#CCCCCC: ΔH 24.4 kJ/mol
  broken: C-C in C#CCCC(C)CC 367.9, Br-H in hydrogen bromide (Br) 364.7
  formed: C-Br in bromomethane (CBr) 293.5, C-H in C#CCCCCC 414.7

C#CCCC(C)Cc1ccccc1 + chlorine (ClCl) -> chlorobenzene (Clc1ccccc1) + C#CCCC(C)CCl: ΔH -88.5 kJ/mol
  broken: C-C in C#CCCC(C)Cc1ccccc1 432.2, Cl-Cl in chlorine (ClCl) 242.0
  formed: C-Cl in chlorobenzene (Clc1ccccc1) 405.4, C-Cl in C#CCCC(C)CCl 357.3